Calculated conformers (gas phase, atoms numbered as in the SMILES, hydrogens last, from a machine-learned potential, ±0.4 kJ/mol)

**O=[N+]([O-])[C@@]12CC[C@@H]1CCNC2**

| conformer | shape | energy above the lowest (kJ/mol) |
| --- | --- | --- |
| 1 | O1-N2-C4-C5 29° | 0.0 |
| 2 | O1-N2-C4-C5 -135° | 12.3 |
| 3 | O1-N2-C4-C5 -132° | 15.6 |
| 4 | O1-N2-C4-C5 34° | 20.5 |
| 5 | O1-N2-C4-C5 97° | 25.2 |

**O=[N+]([O-])[C@@]12CCC[C@@H](/C=N/O)[C@@H]1[C@H](NO)CC2**

| conformer | shape | energy above the lowest (kJ/mol) |
| --- | --- | --- |
| 1 | O1-N2-C4-C5 109°; C7-C8-C9-N10 -110°; C9-N10-O11-H26 -180°; C12-C13-N14-O15 -86°; C13-N14-O15-H30 114°; N2 on C4 equatorial; C17 on C4 axial; C9 on C8 equatorial; C13 on C12 equatorial; hydrogen bond O15-H···N10 1.98 Å | 0.0 |
| 2 | O1-N2-C4-C5 -172°; C7-C8-C9-N10 121°; C9-N10-O11-H26 179°; C12-C13-N14-O15 -52°; C13-N14-O15-H30 -127° | 11.4 |
| 3 | O1-N2-C4-C5 -4°; C7-C8-C9-N10 116°; C9-N10-O11-H26 178°; C12-C13-N14-O15 172°; C13-N14-O15-H30 126° | 12.7 |
| 4 | O1-N2-C4-C5 63°; C7-C8-C9-N10 -122°; C9-N10-O11-H26 179°; C12-C13-N14-O15 103°; C13-N14-O15-H30 -92°; hydrogen bond O15-H···N10 2.15 Å | 13.5 |
| 5 | O1-N2-C4-C5 108°; C7-C8-C9-N10 106°; C9-N10-O11-H26 -178°; C12-C13-N14-O15 68°; C13-N14-O15-H30 -64°; N2 on C4 equatorial; C17 on C4 axial; C9 on C8 equatorial; C13 on C12 equatorial; hydrogen bond O15-H···N10 1.94 Å | 16.4 |

**O=[N+]([O-])[C@@]12CCC[C@@H](/C=N\O)[C@@H]1[C@H](NO)CC2**

| conformer | shape | energy above the lowest (kJ/mol) |
| --- | --- | --- |
| 1 | O1-N2-C4-C5 116°; C7-C8-C9-N10 -116°; C9-N10-O11-H26 179°; C12-C13-N14-O15 57°; C13-N14-O15-H30 122°; N2 on C4 equatorial; C17 on C4 axial; C9 on C8 equatorial; C13 on C12 equatorial | 0.0 |
| 2 | O1-N2-C4-C5 177°; C7-C8-C9-N10 -161°; C9-N10-O11-H26 180°; C12-C13-N14-O15 88°; C13-N14-O15-H30 -132° | 13.3 |
| 3 | O1-N2-C4-C5 79°; C7-C8-C9-N10 -112°; C9-N10-O11-H26 -180°; C12-C13-N14-O15 -177°; C13-N14-O15-H30 -127° | 19.0 |
| 4 | O1-N2-C4-C5 136°; C7-C8-C9-N10 63°; C9-N10-O11-H26 -180°; C12-C13-N14-O15 81°; C13-N14-O15-H30 -112°; hydrogen bond O15-H···N10 2.20 Å | 19.1 |
| 5 | O1-N2-C4-C5 117°; C7-C8-C9-N10 65°; C9-N10-O11-H26 176°; C12-C13-N14-O15 60°; C13-N14-O15-H30 123°; N2 on C4 equatorial; C17 on C4 axial; C9 on C8 equatorial; C13 on C12 equatorial | 19.5 |

**O=[N+]([O-])[C@@]12CCC[C@@H](CCCc3cnno3)[C@@H]1CNC2**

| conformer | shape | energy above the lowest (kJ/mol) |
| --- | --- | --- |
| 1 | O1-N2-C4-C5 -61°; C7-C8-C9-C10 -68°; C8-C9-C10-C11 -178°; C9-C10-C11-C12 180°; C10-C11-C12-C13 114°; N2 on C4 equatorial; C20 on C4 axial; C9 on C8 equatorial; C18 on C17 equatorial | 0.0 |
| 2 | O1-N2-C4-C5 -172°; C7-C8-C9-C10 -172°; C8-C9-C10-C11 -180°; C9-C10-C11-C12 -61°; C10-C11-C12-C13 121°; N2 on C4 axial; C20 on C4 equatorial; C9 on C8 axial; C18 on C17 axial | 0.5 |
| 3 | O1-N2-C4-C5 70°; C7-C8-C9-C10 -66°; C8-C9-C10-C11 -176°; C9-C10-C11-C12 -61°; C10-C11-C12-C13 122°; N2 on C4 equatorial; C20 on C4 axial; C9 on C8 equatorial; C18 on C17 equatorial | 4.1 |
| 4 | O1-N2-C4-C5 68°; C7-C8-C9-C10 -64°; C8-C9-C10-C11 -174°; C9-C10-C11-C12 -179°; C10-C11-C12-C13 2°; N2 on C4 equatorial; C20 on C4 axial; C9 on C8 equatorial; C18 on C17 equatorial | 6.4 |
| 5 | O1-N2-C4-C5 70°; C7-C8-C9-C10 -58°; C8-C9-C10-C11 -59°; C9-C10-C11-C12 -178°; C10-C11-C12-C13 115°; N2 on C4 equatorial; C20 on C4 axial; C9 on C8 equatorial; C18 on C17 equatorial | 6.9 |